Computed conformers of O=Cc1ccc(CC(=O)O)cc1 (gas phase, atoms numbered as in the SMILES, hydrogens last, machine-learned potential, ±0.1 kcal/mol)

conformer	shape	energy above the lowest (kcal/mol)
1	O1-C2-C3-C4 180°; C5-C6-C7-C8 -73°; C6-C7-C8-O9 91°; C7-C8-O10-H18 177°	0.00
2	O1-C2-C3-C4 180°; C5-C6-C7-C8 -96°; C6-C7-C8-O9 -96°; C7-C8-O10-H18 -177°	0.07
3	O1-C2-C3-C4 -178°; C5-C6-C7-C8 -82°; C6-C7-C8-O9 7°; C7-C8-O10-H18 -179°	0.28
4	O1-C2-C3-C4 180°; C5-C6-C7-C8 -93°; C6-C7-C8-O9 -160°; C7-C8-O10-H18 -5°	4.02
5	O1-C2-C3-C4 -1°; C5-C6-C7-C8 -109°; C6-C7-C8-O9 -7°; C7-C8-O10-H18 -1°	5.48